**Geometry (computed, gas phase, Å, at the energy minimum)**

CC(C)(C)COC(=O)/C=C/c1ccc(N)cc1, C14H19NO2

Rotational constants (GHz): 1.528, 0.136, 0.129

36
CC(C)(C)COC(=O)/C=C/c1ccc(N)cc1
C -0.2775 4.2702 -0.1187
C 1.0713 3.9123 0.4995
C 2.1049 3.6770 -0.5983
C 1.5363 5.0459 1.4106
C 0.9364 2.6717 1.3669
O 0.4983 1.5778 0.5482
C 0.3107 0.4166 1.2049
O 0.4912 0.2893 2.3926
C -0.1317 -0.6388 0.2784
C -0.3685 -1.8749 0.7419
C -0.8034 -3.0333 -0.0266
C -0.9503 -4.2627 0.6217
C -1.3524 -5.4005 -0.0605
C -1.6245 -5.3413 -1.4278
N -2.0844 -6.4606 -2.1129
C -1.4867 -4.1134 -2.0871
C -1.0831 -2.9850 -1.3984
H -1.0285 4.4331 0.6560
H -0.6304 3.4757 -0.7741
H -0.1923 5.1860 -0.7046
H 3.0778 3.4310 -0.1696
H 1.8028 2.8588 -1.2501
H 2.2212 4.5748 -1.2063
H 1.6542 5.9656 0.8375
H 0.8123 5.2341 2.2049
H 2.4959 4.8111 1.8730
H 1.8903 2.4073 1.8257
H 0.2096 2.8277 2.1656
H -0.2428 -0.3626 -0.7600
H -0.2158 -2.0305 1.8048
H -0.7397 -4.3263 1.6814
H -1.4596 -6.3395 0.4668
H -1.9157 -6.4497 -3.1042
H -1.8358 -7.3426 -1.6986
H -1.7038 -4.0516 -3.1457
H -0.9860 -2.0526 -1.9369

CC(C)(C)COC(=O)/C=C\c1ccc(N)cc1, C14H19NO2

Rotational constants (GHz): 1.587, 0.149, 0.141

36
CC(C)(C)COC(=O)/C=C\c1ccc(N)cc1
C -3.5101 -1.1119 -2.3444
C -2.2172 -0.9254 -3.1339
C -2.4958 -0.1055 -4.3913
C -1.6406 -2.2838 -3.5230
C -1.2101 -0.1439 -2.3060
O -0.9181 -0.8841 -1.1134
C -0.1002 -0.2624 -0.2384
O 0.3528 0.8393 -0.4498
C 0.1106 -1.1379 0.9241
C 0.7988 -0.9336 2.0684
C 1.5745 0.1573 2.6462
C 2.1382 -0.0865 3.9083
C 2.8954 0.8625 4.5712
C 3.1198 2.1106 3.9861
N 3.8306 3.0949 4.6614
C 2.5599 2.3699 2.7315
C 1.8055 1.4165 2.0710
H -3.9286 -0.1475 -2.0520
H -4.2519 -1.6321 -2.9512
H -3.3352 -1.6951 -1.4418
H -1.5844 0.0510 -4.9700
H -3.2134 -0.6240 -5.0273
H -2.9115 0.8714 -4.1401
H -1.4190 -2.8817 -2.6404
H -0.7192 -2.1656 -4.0955
H -2.3531 -2.8330 -4.1393
H -1.6058 0.8340 -2.0282
H -0.2825 0.0119 -2.8597
H -0.3763 -2.0972 0.8200
H 0.7652 -1.7913 2.7335
H 1.9774 -1.0485 4.3782
H 3.3144 0.6410 5.5441
H 4.4744 2.7557 5.3554
H 4.2423 3.8000 4.0746
H 2.7205 3.3359 2.2699
H 1.3926 1.6391 1.1016

CC(C)/C=C/C(=O)OCCCl, C8H13ClO2

Rotational constants (GHz): 2.137, 0.324, 0.304

24
CC(C)/C=C/C(=O)OCCCl
C -3.4088 -0.0353 0.9837
C -2.3683 -0.7943 0.1614
C -2.4291 -2.2898 0.4689
C -1.0012 -0.2677 0.4549
C -0.1873 0.2930 -0.4415
C 1.1457 0.7784 -0.0393
O 1.6219 0.7137 1.0685
O 1.7903 1.3233 -1.0928
C 3.0994 1.8217 -0.8151
C 4.1273 0.7194 -0.7531
Cl 4.2800 -0.1167 -2.3207
H -4.4099 -0.4099 0.7716
H -3.3855 1.0308 0.7634
H -3.2193 -0.1654 2.0502
H -2.5766 -0.6418 -0.9001
H -1.7005 -2.8448 -0.1199
H -3.4215 -2.6842 0.2521
H -2.2188 -2.4686 1.5243
H -0.6482 -0.3490 1.4796
H -0.4645 0.4122 -1.4798
H 3.0937 2.3510 0.1371
H 3.3202 2.5082 -1.6271
H 5.1008 1.1398 -0.5164
H 3.8601 -0.0238 -0.0098

CC(C)/C=C\C(=O)OCCl, C7H11ClO2

Rotational constants (GHz): 1.543, 0.662, 0.552

21
CC(C)/C=C\C(=O)OCCl
C 0.7081 -0.0059 -2.0271
C 0.3998 0.7809 -0.7529
C 0.8857 2.2230 -0.8763
C -1.0784 0.7729 -0.5089
C -1.8026 0.0856 0.3836
C -1.3203 -0.8668 1.3981
O -1.9077 -1.1176 2.4163
O -0.1484 -1.4806 1.0517
C 0.3949 -2.3243 2.0297
Cl 1.4157 -1.4041 3.1620
H 1.7766 0.0223 -2.2391
H 0.4017 -1.0455 -1.9249
H 0.1836 0.4237 -2.8824
H 0.9121 0.3053 0.0792
H 0.6979 2.7835 0.0387
H 1.9564 2.2460 -1.0764
H 0.3792 2.7331 -1.6977
H -1.6391 1.4447 -1.1544
H -2.8680 0.2545 0.4502
H 1.0349 -3.0293 1.5170
H -0.3823 -2.8015 2.6138

CC(C)/C=C/C(=O)OCOC(F)(F)F, C8H11F3O3

Rotational constants (GHz): 1.735, 0.227, 0.218

25
CC(C)/C=C/C(=O)OCOC(F)(F)F
C -0.7726 -0.8573 -3.4090
C 0.5179 -0.6256 -2.6244
C 1.5658 0.0571 -3.5024
C 0.2396 0.2126 -1.4198
C 0.4493 -0.1665 -0.1572
C 0.1402 0.7484 0.9532
O -0.3096 1.8593 0.8679
O 0.4525 0.1603 2.1493
C 0.1610 0.9299 3.2860
O -1.1966 0.7780 3.6671
C -1.4582 -0.2549 4.4879
F -0.8318 -0.1315 5.6645
F -2.7571 -0.2833 4.7095
F -1.0850 -1.4294 3.9792
H -1.5186 -1.3675 -2.8017
H -1.1944 0.0938 -3.7370
H -0.5753 -1.4615 -4.2940
H 0.9083 -1.5901 -2.2913
H 2.4991 0.2055 -2.9619
H 1.2069 1.0326 -3.8339
H 1.7708 -0.5443 -4.3874
H -0.1631 1.2074 -1.5912
H 0.8462 -1.1392 0.0974
H 0.2837 1.9851 3.0764
H 0.8212 0.5809 4.0729